Geometry, computed (gas phase, Å, at the energy minimum):

**C1CC[C@@]23CCCC[C@@H]2CCS[C@@H]3OC1, C13H22OS**

Rotational constants (GHz): 0.728, 0.548, 0.385

37
C1CC[C@@]23CCCC[C@@H]2CCS[C@@H]3OC1 C13H22OS
C -1.77 1.53 2.42
C 2.26 -1.54 -1.23
C 1.44 -0.00 0.60
H 2.75 -2.49 -1.43
H -2.49 2.28 2.09
C -0.66 1.36 0.31
H 1.76 -2.13 0.78
H 0.65 0.58 -3.40
H -0.95 -0.38 -1.86
H -3.08 0.06 1.51
H 0.90 -1.68 -2.90
C -2.35 0.12 2.33
O -0.56 1.67 1.69
C -0.85 -1.09 0.64
H -2.90 -0.08 3.25
C 0.09 -0.25 -1.52
H 0.34 2.97 -2.84
H -1.76 -1.19 0.04
H -1.13 2.07 -2.47
C 0.85 -1.55 -1.82
H -1.49 1.76 3.44
C 2.22 -1.28 0.28
H -1.68 -1.91 2.42
S 0.04 2.82 -0.51
H 1.99 0.86 0.22
H -0.41 -0.75 2.74
C 0.03 0.01 0.01
H 1.72 1.07 -2.09
C -0.08 2.20 -2.20
C 0.68 0.89 -2.35
H 2.86 -0.77 -1.71
H -0.33 -2.04 0.54
C -1.28 -0.95 2.11
H 3.23 -1.19 0.67
H 1.38 0.14 1.68
H -1.71 1.29 0.01
H 0.30 -2.41 -1.44

**C1CC[C@@]23CCCC[C@@H]2CCS[C@H]3OC1, C13H22OS**

Rotational constants (GHz): 0.723, 0.561, 0.397

37
C1CC[C@@]23CCCC[C@@H]2CCS[C@H]3OC1 C13H22OS
H 3.14 2.12 -2.02
C -1.02 -0.22 2.23
H 0.82 1.77 0.55
H -2.49 -1.49 0.26
C 1.21 0.75 0.44
H 1.01 2.69 -2.99
S -1.56 -0.59 -2.33
H 1.51 0.44 1.44
C -2.81 0.03 -1.20
C -2.51 -0.40 0.23
H -3.32 -0.07 0.88
C -0.66 -1.70 2.38
H -1.32 1.28 0.73
O -0.19 1.57 -1.77
C -0.12 0.17 -1.56
H -1.94 -0.01 2.78
C 2.48 0.81 -0.42
C 0.06 -0.15 -0.06
C 1.04 2.27 -1.98
C 0.42 -1.63 0.10
C -1.20 0.19 0.77
H -0.35 -2.23 -0.37
C 0.58 -2.06 1.56
H 2.35 0.69 -2.60
H 3.22 1.38 0.14
H -0.24 0.38 2.70
H 1.35 -1.84 -0.44
H 0.76 -3.13 1.61
C 2.31 1.45 -1.82
H -1.50 -2.32 2.04
H 0.71 -0.27 -2.11
H 2.89 -0.20 -0.53
H 1.05 3.10 -1.28
H 1.45 -1.58 2.01
H -0.50 -1.94 3.43
H -3.76 -0.38 -1.54
H -2.86 1.12 -1.28

**C1CC[C@@]23CCCC[C@H]2CCS[C@H]3OC1, C13H22OS**

Rotational constants (GHz): 0.672, 0.585, 0.395

37
C1CC[C@@]23CCCC[C@H]2CCS[C@H]3OC1 C13H22OS
H 2.21 3.34 -0.85
C 1.05 0.14 -1.28
H -0.55 -0.32 -2.67
C 1.57 2.53 -0.51
H -0.07 -2.71 -2.93
C -2.12 -0.01 1.05
H 1.40 -1.92 0.40
C -1.11 0.46 -0.01
C -0.30 -2.42 -0.80
H -0.27 -3.49 -0.55
C 1.14 1.62 -1.67
H 1.86 1.70 -2.49
H 1.44 -2.55 -2.05
H 0.71 2.98 -0.02
H 0.18 1.96 -2.06
C 0.41 -2.16 -2.12
C -1.97 0.66 2.41
C -0.56 0.60 2.96
H 2.07 -0.22 -1.13
H -2.65 0.21 3.13
O 0.34 1.34 2.14
H 1.61 -0.23 1.84
H -1.51 0.19 -0.98
C 1.13 0.57 1.26
H -2.06 -1.09 1.16
C 0.33 -0.10 0.08
H -1.36 -2.16 -0.89
H 1.06 -0.49 -3.32
H -0.11 -1.85 1.28
H -2.24 1.72 2.33
H -0.22 -0.44 3.05
S 2.50 1.63 0.75
H -3.12 0.20 0.67
C 0.46 -0.67 -2.43
H -0.52 1.05 3.95
H -1.07 1.55 0.01
C 0.35 -1.62 0.32

**O=C(NC1CCCC1)[C@@H]1CCCC[C@@H]2CCCS[C@H]21, C16H27NOS**

Rotational constants (GHz): 0.583, 0.198, 0.161

46
O=C(NC1CCCC1)[C@@H]1CCCC[C@@H]2CCCS[C@H]21 C16H27NOS
H -0.16 4.60 -2.40
C -0.06 3.86 -1.59
C 1.58 -2.87 0.01
C -3.25 1.95 1.90
N 0.98 -1.71 0.63
C 3.60 -4.23 -0.15
H 1.59 -1.10 1.16
C -1.48 2.48 0.08
S 0.97 1.45 -0.80
C -0.63 0.11 0.83
C 2.21 -2.64 -1.35
C 3.03 -3.91 -1.55
H 3.81 -3.80 -2.30
H -1.28 0.71 -1.12
H -2.70 -0.51 1.00
H 2.38 -4.04 1.69
H 1.47 -2.46 -2.13
C 0.71 2.66 -2.10
H -1.41 1.47 2.91
H -3.55 3.07 0.10
H 3.30 -2.61 1.27
H -1.65 -1.07 2.27
H -3.22 2.90 2.45
C 2.73 -3.44 0.85
H 4.64 -3.92 -0.07
C -2.95 2.21 0.42
H 0.51 4.33 -0.79
H -0.97 2.94 0.94
H 1.71 2.94 -2.45
H -1.99 4.37 -0.79
H -3.30 1.37 -0.18
H 0.14 0.45 1.53
H -2.79 0.56 3.46
H -4.28 1.59 1.97
H 2.86 -1.76 -1.30
C -1.89 -0.20 1.66
O -0.88 -1.76 -0.65
H -2.01 3.03 -1.92
C -2.31 0.96 2.56
H 2.38 -4.72 -1.88
C -0.76 1.17 -0.28
H 3.57 -5.30 0.05
H 0.79 -3.62 -0.09
H 0.19 2.19 -2.93
C -1.44 3.47 -1.09
C -0.19 -1.19 0.18

**CC[C@@](N)(O)NC(C)=O, C5H12N2O2**

Rotational constants (GHz): 2.287, 1.185, 1.068

21
CC[C@@](N)(O)NC(C)=O C5H12N2O2
H -1.95 0.95 0.55
C 2.06 0.96 0.30
O -1.75 0.62 -1.34
C -1.07 -1.42 -2.38
H -0.26 -2.15 -2.28
H -2.02 -1.95 -2.39
H 0.16 1.93 -0.07
H 0.20 -1.56 -0.15
H -0.98 -0.89 -3.33
H -0.47 -1.25 2.41
C -1.09 -0.42 -1.26
C 0.64 1.34 0.71
H 0.65 1.96 1.61
H 2.05 0.40 -0.63
H 2.55 0.36 1.06
H 2.65 1.86 0.14
O -1.55 0.60 1.36
N -0.38 -0.73 -0.16
C -0.27 0.15 1.00
N 0.27 -0.67 2.05
H 0.57 -0.07 2.81

**COC(=O)CC(=O)/C=C/P(C)C, C8H13O3P**

Rotational constants (GHz): 1.152, 0.436, 0.376

25
COC(=O)CC(=O)/C=C/P(C)C C8H13O3P
H -3.34 1.10 0.21
H -3.76 1.42 1.89
C -0.60 0.02 0.46
O 2.40 0.04 -1.96
H 2.70 1.47 -3.44
C 1.00 -1.76 -0.22
P -1.37 1.18 1.61
H -0.88 0.17 -0.57
H -3.37 -0.24 1.38
H 3.91 1.36 -2.13
C 1.10 -0.19 -2.20
C 0.33 -0.90 0.77
C -1.18 0.30 3.21
O 1.77 -2.64 0.13
H -1.80 0.81 3.95
H 0.65 -1.08 1.79
H -1.47 -0.74 3.14
O 0.37 0.60 -2.73
C 2.86 1.34 -2.37
C 0.71 -1.56 -1.71
H -0.15 0.36 3.55
C -3.13 0.82 1.24
H 1.28 -2.31 -2.24
H 2.32 2.11 -1.83
H -0.35 -1.69 -1.91